Calculated isomers (gas phase, 298.15 K)

**C7H13BO4S (±0.01 eV)**

{"isomer": "C=C[C@H](OC/C=C\\B(O)O)[S@@](C)=O", "relative_enthalpy_ev": 0.233}
{"isomer": "C=C[C@H](OC/C=C/B(O)O)[S@](C)=O", "relative_enthalpy_ev": 0.175}
{"isomer": "C=C[C@H](OC/C=C\\B(O)O)[S@](C)=O", "relative_enthalpy_ev": 0.147}
{"isomer": "C=C[C@H](OC/C=C/B(O)O)[S@@](C)=O", "relative_enthalpy_ev": 0.000}

**C8H10 (±0.008 eV)**

{"isomer": "C=C/C=C\\CC#CC", "relative_enthalpy_ev": 0.091}
{"isomer": "C=C/C=C/CC#CC", "relative_enthalpy_ev": 0.000}

**C10H11ClO2S (±0.03 eV)**

{"isomer": "C[S@](=O)/C=C(\\O)Cc1ccc(Cl)cc1", "relative_enthalpy_ev": 0.865}
{"isomer": "CS[C@H](O)C(=O)Cc1ccc(Cl)cc1", "relative_enthalpy_ev": 0.031}
{"isomer": "O=C(Cc1ccc(Cl)cc1)C[C@H](O)S", "relative_enthalpy_ev": 0.000}

**C8H14OSi (±0.009 eV)**

{"isomer": "C=C[C@H]([SiH3])O/C=C\\C(=C)C", "relative_enthalpy_ev": 0.078}
{"isomer": "C=C[C@H]([SiH3])O/C=C/C(=C)C", "relative_enthalpy_ev": 0.000}

**C14H24BrNO (±0.012 eV)**

{"isomer": "C#C[C@H]1C[C@H](C(C)C)NCC[C@@]1(Br)COCC", "relative_enthalpy_ev": 0.140}
{"isomer": "C#C[C@H]1C[C@@H](C(C)C)NCC[C@@]1(Br)COCC", "relative_enthalpy_ev": 0.074}
{"isomer": "C#C[C@H]1C[C@@H](C(C)C)NCC[C@]1(Br)COCC", "relative_enthalpy_ev": 0.014}
{"isomer": "C#C[C@H]1C[C@H](C(C)C)NCC[C@]1(Br)COCC", "relative_enthalpy_ev": 0.000}

**C3F3N5 (±0.02 eV)**

{"isomer": "N#Cn1nnnc1C(F)(F)F", "relative_enthalpy_ev": 0.638}
{"isomer": "N#Cc1nnnn1C(F)(F)F", "relative_enthalpy_ev": 0.152}
{"isomer": "N#Cc1nnn(C(F)(F)F)n1", "relative_enthalpy_ev": 0.000}